Calculated tautomeric equilibria (gas phase, 298.15 K, from a machine-learned potential, ±0.4 kcal/mol)

| tautomer A | tautomer B | ΔH (A to B) (kcal/mol) | ΔG (A to B) (kcal/mol) |
| --- | --- | --- | --- |
| NC(=O)N[N+](=O)[O-] | NC(O)=N[N+](=O)[O-] | 5.1 | 5.5 |
| NC(=O)N[N+](=O)[O-] | N=C(O)N[N+](=O)[O-] | 16.2 | 16.8 |
| CCc1nc(CN)cs1 | CC=C1NC(CN)=CS1 | 20.3 | 20.1 |
| CC(=O)NCSCBr | CC(O)=NCSCBr | 13.1 | 13.3 |
| CC(=O)NCSCBr | C=C(O)NCSCBr | 24.7 | 25.0 |
| CC(=O)OOCCCO | C=C(O)OOCCCO | 24.7 | 25.1 |
| Cc1cncc(O)c1 | C=C1C=NCC(=O)C1 | 22.4 | 22.5 |
| Cc1cncc(O)c1 | C=C1C=NCC(O)=C1 | 24.2 | 24.8 |
| Cc1cncc(O)c1 | CC1=CN=CC(=O)C1 | 19.6 | 19.4 |
| Cc1cncc(O)c1 | C=C1C=NC=C(O)C1 | 29.2 | 29.4 |
| COCOC(=O)NCF | COCOC(O)=NCF | 18.4 | 18.3 |